Computed bond strengths (isolated molecules, 298.15 K, some bonds left out, machine-learned potential, ±0.5 kcal/mol)

NCC(=O)C(=O)F:

bond: radicals formed | bond dissociation enthalpy (kcal/mol)
C-F: NCC(=O)[C]=O + fluorine atom, [F] | 115.9
N-H: [NH]CC(=O)C(=O)F + hydrogen atom, [H] | 101.5
C-C: NC[C]=O + O=[C]F | 79.9
C-C: [CH2]N + O=[C]C(=O)F | 79.4
C-N: amino radical, [NH2] + [CH2]C(=O)C(=O)F | 78.7
C-H: N[CH]C(=O)C(=O)F + hydrogen atom, [H] | 70.3

NCC(=O)C(=O)[N+](=O)[O-]:

N-H: [NH]CC(=O)C(=O)[N+](=O)[O-] + hydrogen atom, [H] | 102.1
C-N: amino radical, [NH2] + [CH2]C(=O)C(=O)[N+](=O)[O-] | 80.1
C-C: [CH2]N + O=[C]C(=O)[N+](=O)[O-] | 73.2
C-H: N[CH]C(=O)C(=O)[N+](=O)[O-] + hydrogen atom, [H] | 70.3
C-N: NCC(=O)[C]=O + O=[N+][O-] | 45.5

NCC(=O)C(=O)c1ccc(C(F)(F)F)cc1:

C-F: NCC(=O)C(=O)c1ccc([C](F)F)cc1 + fluorine atom, [F] | 116.2
C-H: NCC(=O)C(=O)c1c[c]c(C(F)(F)F)cc1 + hydrogen atom, [H] | 114.3
C-H: NCC(=O)C(=O)c1[c]cc(C(F)(F)F)cc1 + hydrogen atom, [H] | 112.9
C-C: NCC(=O)C(=O)c1cc[c]cc1 + F[C](F)F | 109.4
N-H: [NH]CC(=O)C(=O)c1ccc(C(F)(F)F)cc1 + hydrogen atom, [H] | 100.8
C-C: NCC(=O)[C]=O + FC(F)(F)c1cc[c]cc1 | 95.7
C-N: amino radical, [NH2] + [CH2]C(=O)C(=O)c1ccc(C(F)(F)F)cc1 | 79.1
C-C: [CH2]N + O=[C]C(=O)c1ccc(C(F)(F)F)cc1 | 75.0
C-C: NC[C]=O + O=[C]c1ccc(C(F)(F)F)cc1 | 72.0
C-H: N[CH]C(=O)C(=O)c1ccc(C(F)(F)F)cc1 + hydrogen atom, [H] | 70.9

Nc1ccc(C(=O)C(=O)c2ccc(F)cc2)cc1:

C-F: Nc1ccc(C(=O)C(=O)c2cc[c]cc2)cc1 + fluorine atom, [F] | 126.9
C-H: Nc1ccc(C(=O)C(=O)c2c[c]c(F)cc2)cc1 + hydrogen atom, [H] | 115.2
C-H: Nc1[c]cc(C(=O)C(=O)c2ccc(F)cc2)cc1 + hydrogen atom, [H] | 113.4
C-H: Nc1ccc(C(=O)C(=O)c2[c]cc(F)cc2)cc1 + hydrogen atom, [H] | 113.3
C-H: Nc1c[c]c(C(=O)C(=O)c2ccc(F)cc2)cc1 + hydrogen atom, [H] | 112.9
C-N: amino radical, [NH2] + O=C(C(=O)c1ccc(F)cc1)c1cc[c]cc1 | 106.7
C-C: Nc1cc[c]cc1 + O=[C]C(=O)c1ccc(F)cc1 | 99.4
C-C: Nc1ccc(C(=O)[C]=O)cc1 + Fc1cc[c]cc1 | 96.7
N-H: [NH]c1ccc(C(=O)C(=O)c2ccc(F)cc2)cc1 + hydrogen atom, [H] | 93.0
C-C: Nc1ccc([C]=O)cc1 + O=[C]c1ccc(F)cc1 | 73.0

O=C(Br)C(=O)Cc1ccccc1:

C-H: O=C(Br)C(=O)Cc1[c]cccc1 + hydrogen atom, [H] | 113.5
C-H: O=C(Br)C(=O)Cc1cc[c]cc1 + hydrogen atom, [H] | 113.1
C-H: O=C(Br)C(=O)Cc1c[c]ccc1 + hydrogen atom, [H] | 113.0
C-C: [CH2]C(=O)C(=O)Br + phenyl radical, [c]1ccccc1 | 96.0
C-H: O=C(Br)C(=O)[CH]c1ccccc1 + hydrogen atom, [H] | 81.7
C-C: O=[C]C(=O)Br + benzyl radical, [CH2]c1ccccc1 | 72.5
C-Br: O=[C]C(=O)Cc1ccccc1 + bromine atom, [Br] | 65.2

O=C(Br)C(=O)OC(F)(F)F:

C-F: O=C(Br)C(=O)O[C](F)F + fluorine atom, [F] | 127.0
C-O: [O]C(=O)C(=O)Br + F[C](F)F | 97.3
C-O: O=[C]C(=O)Br + [O]C(F)(F)F | 96.0
C-Br: O=[C]C(=O)OC(F)(F)F + bromine atom, [Br] | 65.2